## Calculated bonds broken and formed (isolated molecules, 298.15 K, bond dissociation enthalpies in kJ/mol, ±2 kJ/mol)

CC(C)(C)CC#CCF + BrBr → FCBr + CC(C)(C)CC#CBr: ΔH 15.5 kJ/mol
  broken: C-C in CC(C)(C)CC#CCF 515.0, Br-Br in BrBr 192.5
  formed: C-Br in FCBr 291.9, C-Br in CC(C)(C)CC#CBr 400.1

C=CC(=O)OCC=O + N → NC=CC(=O)OCC=O + [H][H]: ΔH 13.5 kJ/mol
  broken: C-H in C=CC(=O)OCC=O 470.6, N-H in N 448.6
  formed: C-N in NC=CC(=O)OCC=O 470.3, H-H in [H][H] 435.4

NCC1(C(=O)O)CCC1 + S → NCS + O=C(O)C1CCC1: ΔH 29.4 kJ/mol
  broken: C-C in NCC1(C(=O)O)CCC1 326.0, S-H in S 380.5
  formed: C-S in NCS 288.9, C-H in O=C(O)C1CCC1 388.2